**Conformers, calculated (isolated molecules, atoms numbered as in the SMILES, hydrogens last, machine-learned potential, ±0.004 eV)**

FC(F)(F)/C=C/[C@H]1C[C@H]1S:

conformer	shape	energy above the lowest (eV)
1	F1-C2-C5-C6 -121°; C5-C6-C7-C8 145°; C8-C9-S10-H17 -71°	0.000
2	F1-C2-C5-C6 -121°; C5-C6-C7-C8 21°; C8-C9-S10-H17 145°	0.050
3	F1-C2-C5-C6 -122°; C5-C6-C7-C8 24°; C8-C9-S10-H17 -75°	0.070
4	F1-C2-C5-C6 118°; C5-C6-C7-C8 16°; C8-C9-S10-H17 43°	0.105

FC(F)(F)/C=C/[C@H]1C[C@@H]1S:

conformer	shape	energy above the lowest (eV)
1	F1-C2-C5-C6 120°; C5-C6-C7-C8 10°; C8-C9-S10-H17 -147°	0.000
2	F1-C2-C5-C6 119°; C5-C6-C7-C8 17°; C8-C9-S10-H17 76°	0.008
3	F1-C2-C5-C6 1°; C5-C6-C7-C8 -85°; C8-C9-S10-H17 -146°	0.018
4	F1-C2-C5-C6 0°; C5-C6-C7-C8 -88°; C8-C9-S10-H17 73°	0.019
5	F1-C2-C5-C6 -120°; C5-C6-C7-C8 -89°; C8-C9-S10-H17 -39°	0.117

FC(F)(F)/C=C\[C@H]1C[C@H]1S:

conformer	shape	energy above the lowest (eV)
1	F1-C2-C5-C6 -61°; C5-C6-C7-C8 145°; C8-C9-S10-H17 146°	0.000
2	F1-C2-C5-C6 -1°; C5-C6-C7-C8 145°; C8-C9-S10-H17 -70°	0.059
3	F1-C2-C5-C6 36°; C5-C6-C7-C8 65°; C8-C9-S10-H17 -69°	0.127
4	F1-C2-C5-C6 139°; C5-C6-C7-C8 80°; C8-C9-S10-H17 -62°	0.136

FC(F)(F)/C=C/[C@H]1C[C@H]1c1ccc(Cl)cc1:

conformer	shape	energy above the lowest (eV)
1	F1-C2-C5-C6 0°; C5-C6-C7-C8 147°; C8-C9-C10-C11 142°	0.000
2	F1-C2-C5-C6 -2°; C5-C6-C7-C8 3°; C8-C9-C10-C11 154°	0.066

FC(F)(F)/C=C/[C@H]1C[C@@H]1c1ccc(Cl)cc1:

conformer	shape	energy above the lowest (eV)
1	F1-C2-C5-C6 -122°; C5-C6-C7-C8 8°; C8-C9-C10-C11 148°	0.000
2	F1-C2-C5-C6 119°; C5-C6-C7-C8 -91°; C8-C9-C10-C11 -35°	0.027
3	F1-C2-C5-C6 0°; C5-C6-C7-C8 12°; C8-C9-C10-C11 51°	0.045
4	F1-C2-C5-C6 122°; C5-C6-C7-C8 -85°; C8-C9-C10-C11 -131°	0.047

FC(F)(F)/C=C\[C@H]1C[C@H]1c1ccc(Cl)cc1:

conformer	shape	energy above the lowest (eV)
1	F1-C2-C5-C6 -62°; C5-C6-C7-C8 152°; C8-C9-C10-C11 -38°	0.000
2	F1-C2-C5-C6 14°; C5-C6-C7-C8 150°; C8-C9-C10-C11 141°	0.028
3	F1-C2-C5-C6 11°; C5-C6-C7-C8 149°; C8-C9-C10-C11 -35°	0.028
4	F1-C2-C5-C6 35°; C5-C6-C7-C8 61°; C8-C9-C10-C11 16°	0.108
5	F1-C2-C5-C6 -12°; C5-C6-C7-C8 -150°; C8-C9-C10-C11 -166°	0.117